Calculated positions (Å), relaxed molecules. Atoms in the order of the SMILES, hydrogens last

N#CCCOC(=S)CC(F)F:

Double bond: C6=S7
Triple bond: N1#C2

Angles: N1–C2–C3 179°, C2–C3–C4 112°, C3–C4–O5 107°, C4–O5–C6 118°, O5–C6–S7 126°, O5–C6–C8 110°, S7–C6–C8 124°, C6–C8–C9 111°, C8–C9–F10 110°, C8–C9–F11 109°, F10–C9–F11 107°

{"atoms": ["N", "C", "C", "C", "O", "C", "S", "C", "C", "F", "F", "H", "H", "H", "H", "H", "H", "H"],
 "positions": [[0.994, -0.295, 3.833], [0.847, -1.011, 2.939], [0.676, -1.907, 1.794], [1.092, -1.252, 0.492], [0.208, -0.148, 0.292], [0.375, 0.591, -0.802], [1.503, 0.346, -1.949], [-0.655, 1.685, -0.858], [-1.646, 1.423, -1.969], [-2.334, 0.281, -1.707], [-2.546, 2.435, -2.011], [1.282, -2.798, 1.954], [-0.367, -2.215, 1.741], [0.993, -1.947, -0.34], [2.118, -0.89, 0.524], [-1.198, 1.747, 0.082], [-0.161, 2.632, -1.065], [-1.182, 1.324, -2.948]]}

O=[N+]([O-])/C=C/C=N/c1ccc(F)cc1:

Double bonds: O1=N2, C4=C5, C6=N7
Aromatic bonds: C8:C9, C8:C14, C9:C10, C10:C11, C11:C13, C13:C14

Angles: O1–N2–O3 125°, O1–N2–C4 116°, O3–N2–C4 119°, N2–C4–C5 121°, C4–C5–C6 121°, C5–C6–N7 120°, C6–N7–C8 119°, N7–C8–C9 117°, N7–C8–C14 123°, C9–C8–C14 120°, C8–C9–C10 120°, C9–C10–C11 119°, C10–C11–F12 119°, C10–C11–C13 122°, F12–C11–C13 119°, C11–C13–C14 119°, C8–C14–C13 120°

{"atoms": ["O", "N", "O", "C", "C", "C", "N", "C", "C", "C", "C", "F", "C", "C", "H", "H", "H", "H", "H", "H", "H"],
 "positions": [[3.225, 4.82, -0.148], [2.547, 4.129, 0.603], [2.34, 4.361, 1.783], [1.955, 2.946, 0.003], [1.197, 2.122, 0.725], [0.601, 0.935, 0.137], [-0.115, 0.164, 0.863], [-0.715, -0.962, 0.266], [-0.827, -2.114, 1.047], [-1.403, -3.263, 0.527], [-1.895, -3.231, -0.766], [-2.471, -4.333, -1.268], [-1.833, -2.095, -1.553], [-1.235, -0.954, -1.031], [2.208, 2.842, -1.039], [1.01, 2.325, 1.77], [0.805, 0.73, -0.918], [-0.448, -2.093, 2.057], [-1.485, -4.169, 1.109], [-2.257, -2.107, -2.546], [-1.206, -0.05, -1.621]]}